A distorted molecule: computed positions (bohr) and forces (hartree/bohr, ±0.00018); atoms in the order of the SMILES, hydrogens last

C[Si](C)(C)c1c[nH]c(=O)nc1N:

Energy above the relaxed shape: 0.3895 hartree

Positions:
C1 -2.084 3.303 -2.299
Si2 0.189 2.211 -0.506
C3 0.222 4.067 2.672
C4 3.387 2.586 -1.977
C5 0.057 -1.109 0.490
C6 -0.898 -2.108 3.128
N7 -1.085 -4.697 3.567
C8 -0.506 -6.113 1.808
O9 -0.981 -8.861 2.918
N10 -0.480 -5.669 -0.725
C11 -0.140 -3.409 -1.069
N12 0.280 -2.892 -3.735
H13 -2.090 2.183 -4.462
H14 -1.984 5.310 -2.801
H15 -4.472 3.113 -1.837
H16 0.221 6.275 2.600
H17 1.444 3.356 4.289
H18 -2.041 3.785 3.670
H19 3.841 1.497 -3.605
H20 3.996 4.838 -1.773
H21 5.017 1.806 -0.163
H22 -0.895 -0.174 4.854
H23 -0.784 -4.719 5.519
H24 -0.302 -1.082 -4.428
H25 0.325 -4.377 -4.622

Forces:
C1 -0.1785 0.0137 -0.1387
Si2 0.1129 -0.0218 0.1101
C3 -0.0649 0.0126 0.0368
C4 0.0562 0.0434 0.0931
C5 -0.0662 -0.0915 0.0988
C6 0.0470 0.1209 -0.0512
N7 -0.0036 0.1914 0.1229
C8 -0.0371 -0.2922 -0.0235
O9 0.0384 0.1189 -0.0618
N10 -0.0015 -0.0887 0.0795
C11 0.0365 0.1545 -0.1242
N12 -0.0156 0.1310 0.0937
H13 0.0023 0.0336 0.0590
H14 0.0070 -0.0036 0.0005
H15 0.0741 -0.0003 -0.0037
H16 0.0084 -0.0412 -0.0028
H17 -0.0084 0.0114 -0.0253
H18 0.0617 0.0046 -0.0308
H19 0.0071 0.0029 -0.0169
H20 -0.0160 -0.0587 -0.0230
H21 -0.0519 0.0167 -0.0546
H22 -0.0076 -0.0783 -0.0482
H23 -0.0103 -0.0423 -0.0272
H24 0.0143 -0.0532 0.0079
H25 -0.0044 -0.0838 -0.0704

Bond to hydrogen, length, relaxed length, force on H away from its neighbour:
C1–H13 2.436 2.062 -0.0678
C1–H14 2.071 2.063 -0.0033
C1–H15 2.440 2.061 -0.0732
C3–H16 2.209 2.061 -0.0411
C3–H17 2.148 2.061 -0.0276
C3–H18 2.489 2.063 -0.0690
C4–H19 2.011 2.060 0.0137
C4–H20 2.342 2.062 -0.0626
C4–H21 2.560 2.061 -0.0768
C6–H22 2.592 2.043 -0.0905
N7–H23 1.975 1.902 -0.0280
N12–H24 2.024 1.893 -0.0544
N12–H25 1.730 1.900 0.1079